Bonds broken and formed, computed (gas phase, 298.15 K, bond dissociation enthalpies in kcal/mol, machine-learned potential, ±0.8 kcal/mol)

O=C(O)SC(CC(=O)c1conn1)c1cccc(C(F)F)c1 + F (hydrogen fluoride) -> Fc1cccc(C(F)F)c1 + O=C(O)SCCC(=O)c1conn1: ΔH 12.1 kcal/mol
  broken: C-C in O=C(O)SC(CC(=O)c1conn1)c1cccc(C(F)F)c1 98.7, F-H in F (hydrogen fluoride) 136.3
  formed: C-F in Fc1cccc(C(F)F)c1 126.4, C-H in O=C(O)SCCC(=O)c1conn1 96.5